Bond lengths and angles, calculated (isolated molecules, atoms numbered as in the SMILES, hydrogens last)

**CN(C)[C@H]1CCC[C@](C(F)F)(C(C)(C)C)CCC1**

{"bond": "C1-N2", "length_angstrom": 1.452}
{"bond": "N2-C3", "length_angstrom": 1.449}
{"bond": "N2-C4", "length_angstrom": 1.472}
{"bond": "C4-C5", "length_angstrom": 1.526}
{"bond": "C5-C6", "length_angstrom": 1.527}
{"bond": "C6-C7", "length_angstrom": 1.542}
{"bond": "C7-C8", "length_angstrom": 1.554}
{"bond": "C8-C9", "length_angstrom": 1.529}
{"bond": "C9-F10", "length_angstrom": 1.366}
{"bond": "C9-F11", "length_angstrom": 1.364}
{"bond": "C8-C12", "length_angstrom": 1.593}
{"bond": "C12-C13", "length_angstrom": 1.533}
{"bond": "C12-C14", "length_angstrom": 1.537}
{"bond": "C12-C15", "length_angstrom": 1.536}
{"bond": "C8-C16", "length_angstrom": 1.541}
{"bond": "C16-C17", "length_angstrom": 1.534}
{"bond": "C17-C18", "length_angstrom": 1.526}
{"bond": "C18-C4", "length_angstrom": 1.541}
{"bond": "C1-H19", "length_angstrom": 1.100}
{"bond": "C1-H20", "length_angstrom": 1.087}
{"bond": "C1-H21", "length_angstrom": 1.089}
{"bond": "C3-H22", "length_angstrom": 1.090}
{"bond": "C3-H23", "length_angstrom": 1.101}
{"bond": "C3-H24", "length_angstrom": 1.090}
{"bond": "C4-H25", "length_angstrom": 1.096}
{"bond": "C5-H26", "length_angstrom": 1.094}
{"bond": "C5-H27", "length_angstrom": 1.092}
{"bond": "C6-H28", "length_angstrom": 1.091}
{"bond": "C6-H29", "length_angstrom": 1.088}
{"bond": "C7-H30", "length_angstrom": 1.089}
{"bond": "C7-H31", "length_angstrom": 1.091}
{"bond": "C9-H32", "length_angstrom": 1.087}
{"bond": "C13-H33", "length_angstrom": 1.091}
{"bond": "C13-H34", "length_angstrom": 1.089}
{"bond": "C13-H35", "length_angstrom": 1.089}
{"bond": "C14-H36", "length_angstrom": 1.090}
{"bond": "C14-H37", "length_angstrom": 1.090}
{"bond": "C14-H38", "length_angstrom": 1.090}
{"bond": "C15-H39", "length_angstrom": 1.089}
{"bond": "C15-H40", "length_angstrom": 1.087}
{"bond": "C15-H41", "length_angstrom": 1.091}
{"bond": "C16-H42", "length_angstrom": 1.088}
{"bond": "C16-H43", "length_angstrom": 1.092}
{"bond": "C17-H44", "length_angstrom": 1.095}
{"bond": "C17-H45", "length_angstrom": 1.090}
{"bond": "C18-H46", "length_angstrom": 1.089}
{"bond": "C18-H47", "length_angstrom": 1.092}

{"angle": "C1-N2-C3", "value_degrees": 110.2}
{"angle": "C1-N2-C4", "value_degrees": 114.0}
{"angle": "C3-N2-C4", "value_degrees": 111.9}
{"angle": "N2-C4-C5", "value_degrees": 109.3}
{"angle": "N2-C4-C18", "value_degrees": 114.3}
{"angle": "C5-C4-C18", "value_degrees": 112.9}
{"angle": "C4-C5-C6", "value_degrees": 115.4}
{"angle": "C5-C6-C7", "value_degrees": 116.1}
{"angle": "C6-C7-C8", "value_degrees": 118.5}
{"angle": "C7-C8-C9", "value_degrees": 105.2}
{"angle": "C7-C8-C12", "value_degrees": 110.0}
{"angle": "C7-C8-C16", "value_degrees": 113.1}
{"angle": "C9-C8-C12", "value_degrees": 108.2}
{"angle": "C9-C8-C16", "value_degrees": 110.4}

**CN(C)[C@@H]1CCC[C@@H]([C@@H](O)c2ccccc2S[C@@H]2CCCS2)C1**

{"bond": "C1-N2", "length_angstrom": 1.456}
{"bond": "N2-C3", "length_angstrom": 1.457}
{"bond": "N2-C4", "length_angstrom": 1.470}
{"bond": "C4-C5", "length_angstrom": 1.540}
{"bond": "C5-C6", "length_angstrom": 1.524}
{"bond": "C6-C7", "length_angstrom": 1.536}
{"bond": "C7-C8", "length_angstrom": 1.535}
{"bond": "C8-C9", "length_angstrom": 1.531}
{"bond": "C9-O10", "length_angstrom": 1.419}
{"bond": "C9-C11", "length_angstrom": 1.519}
{"bond": "C11:C12", "length_angstrom": 1.397}
{"bond": "C12:C13", "length_angstrom": 1.388}
{"bond": "C13:C14", "length_angstrom": 1.390}
{"bond": "C14:C15", "length_angstrom": 1.387}
{"bond": "C15:C16", "length_angstrom": 1.398}
{"bond": "C16-S17", "length_angstrom": 1.782}
{"bond": "S17-C18", "length_angstrom": 1.825}
{"bond": "C18-C19", "length_angstrom": 1.525}
{"bond": "C19-C20", "length_angstrom": 1.522}
{"bond": "C20-C21", "length_angstrom": 1.523}
{"bond": "C21-S22", "length_angstrom": 1.824}
{"bond": "C8-C23", "length_angstrom": 1.524}
{"bond": "C23-C4", "length_angstrom": 1.536}
{"bond": "C16:C11", "length_angstrom": 1.404}
{"bond": "S22-C18", "length_angstrom": 1.817}
{"bond": "C1-H24", "length_angstrom": 1.102}
{"bond": "C1-H25", "length_angstrom": 1.089}
{"bond": "C1-H26", "length_angstrom": 1.086}
{"bond": "C3-H27", "length_angstrom": 1.089}
{"bond": "C3-H28", "length_angstrom": 1.085}
{"bond": "C3-H29", "length_angstrom": 1.102}
{"bond": "C4-H30", "length_angstrom": 1.105}
{"bond": "C5-H31", "length_angstrom": 1.090}
{"bond": "C5-H32", "length_angstrom": 1.093}
{"bond": "C6-H33", "length_angstrom": 1.092}
{"bond": "C6-H34", "length_angstrom": 1.090}
{"bond": "C7-H35", "length_angstrom": 1.092}
{"bond": "C7-H36", "length_angstrom": 1.094}
{"bond": "C8-H37", "length_angstrom": 1.094}
{"bond": "C9-H38", "length_angstrom": 1.093}
{"bond": "O10-H39", "length_angstrom": 0.964}
{"bond": "C12-H40", "length_angstrom": 1.083}
{"bond": "C13-H41", "length_angstrom": 1.081}
{"bond": "C14-H42", "length_angstrom": 1.081}
{"bond": "C15-H43", "length_angstrom": 1.082}
{"bond": "C18-H44", "length_angstrom": 1.087}
{"bond": "C19-H45", "length_angstrom": 1.090}
{"bond": "C19-H46", "length_angstrom": 1.093}
{"bond": "C20-H47", "length_angstrom": 1.091}
{"bond": "C20-H48", "length_angstrom": 1.091}
{"bond": "C21-H49", "length_angstrom": 1.089}
{"bond": "C21-H50", "length_angstrom": 1.087}
{"bond": "C23-H51", "length_angstrom": 1.085}
{"bond": "C23-H52", "length_angstrom": 1.094}

{"angle": "C1-N2-C3", "value_degrees": 107.6}
{"angle": "C1-N2-C4", "value_degrees": 111.2}
{"angle": "C3-N2-C4", "value_degrees": 111.5}
{"angle": "N2-C4-C5", "value_degrees": 110.7}
{"angle": "N2-C4-C23", "value_degrees": 111.1}
{"angle": "C5-C4-C23", "value_degrees": 109.4}
{"angle": "C4-C5-C6", "value_degrees": 111.1}
{"angle": "C5-C6-C7", "value_degrees": 110.5}
{"angle": "C6-C7-C8", "value_degrees": 111.0}
{"angle": "C7-C8-C9", "value_degrees": 112.3}
{"angle": "C7-C8-C23", "value_degrees": 108.8}
{"angle": "C9-C8-C23", "value_degrees": 111.7}
{"angle": "C8-C9-O10", "value_degrees": 111.9}
{"angle": "C8-C9-C11", "value_degrees": 112.2}